# Reaction thermochemistry, computed (gas phase, 298.15 K, ±0.04 eV)

| reaction | type | reaction enthalpy (eV) |
| --- | --- | --- |
| NC(=O)c1cscc1-c1ccccc1Cl + Cl -> NC(=O)c1cscc1-c1ccccc1 + ClCl | reverse of the chlorination of the aromatic ring | 1.246 |
| N + O=C(O)c1cscc1-c1ccccc1 -> NC(=O)c1cscc1-c1ccccc1 + O | reverse of the hydrolysis of the C(=O)-N bond | -0.092 |